Proton affinities (computed, gas phase, 298.15 K, from a machine-learned potential, ±2 kJ/mol)

N#Cc1c(F)cc(S(=O)(=O)C2CCCC2)cc1CO:

ion formed: atom, proton affinity (kJ/mol)
N#Cc1c(F)cc(S(=O)(=[OH+])C2CCCC2)cc1CO: O, 825.2
[NH+]#Cc1c(F)cc(S(=O)(=O)C2CCCC2)cc1CO: N, 789.5
N#Cc1c(F)cc(S(=O)(=O)C2CCCC2)cc1C[OH2+]: O, 772.2

C=Cc1cnc(C#N)nc1:

C=Cc1cnc(C#N)[nH+]c1: N, 847.3
C=Cc1cnc(C#[NH+])nc1: N, 800.2

COC1CC(F)OC1=O:

COC1CC(F)OC1=[OH+]: O, 802.5
C[OH+]C1CC(F)OC1=O: O, 769.6

CC(=O)c1cc(F)nc(CN)c1:

CC(=O)c1cc(F)nc(C[NH3+])c1: N, 928.0
CC(=O)c1cc(F)[nH+]c(CN)c1: N, 925.9
CC(=[OH+])c1cc(F)nc(CN)c1: O, 820.7